# Proton affinities, calculated (isolated molecules, 298.15 K, machine-learned potential, ±0.5 kcal/mol)

## CC(=O)OC1CC(=O)N(F)C1

| ion formed | atom | proton affinity (kcal/mol) |
| --- | --- | --- |
| CC(=O)OC1CC(=[OH+])N(F)C1 | O | 205.8 |
| CC(=[OH+])OC1CC(=O)N(F)C1 | O | 189.0 |
| CC(=O)[OH+]C1CC(=O)N(F)C1 | O | 172.6 |

## COC(=O)C(CCO)CCC(C)=O

| ion formed | atom | proton affinity (kcal/mol) |
| --- | --- | --- |
| COC(=O)C(CCO)CCC(C)=[OH+] | O | 218.9 |
| COC(=[OH+])C(CCO)CCC(C)=O | O | 214.7 |

## CC(=O)c1cc(N)ccc1[N+](=O)[O-]

| ion formed | atom | proton affinity (kcal/mol) |
| --- | --- | --- |
| CC(=[OH+])c1cc(N)ccc1[N+](=O)[O-] | O | 210.2 |
| CC(=O)c1cc([NH3+])ccc1[N+](=O)[O-] | N | 196.3 |

## C=Cc1ccc(C(=O)OC)nn1

| ion formed | atom | proton affinity (kcal/mol) |
| --- | --- | --- |
| C=Cc1ccc(C(=O)OC)[nH+]n1 | N | 224.8 |
| C=Cc1ccc(C(=O)OC)n[nH+]1 | N | 222.0 |
| C=Cc1ccc(C(=[OH+])OC)nn1 | O | 209.1 |

## CC(=O)OCOC(=O)C(O)Br

| ion formed | atom | proton affinity (kcal/mol) |
| --- | --- | --- |
| CC(=[OH+])OCOC(=O)C(O)Br | O | 196.7 |
| CC(=O)OCOC(=[OH+])C(O)Br | O | 196.0 |
| CC(=O)[OH+]COC(=O)C(O)Br | O | 179.2 |

## CS(=O)(=O)c1cc(Cl)ccn1

| ion formed | atom | proton affinity (kcal/mol) |
| --- | --- | --- |
| CS(=O)(=O)c1cc(Cl)cc[nH+]1 | N | 212.4 |
| CS(=O)(=[OH+])c1cc(Cl)ccn1 | O | 198.0 |